Geometry and vibrations, calculated (gas phase, Å, at the energy minimum)

CC(=O)CNC(=O)CCc1ccccc1, C12H15NO2

Harmonic vibrations (cm^-1): 9, 26, 31, 34, 44, 62, 96, 122, 163, 207, 249, 284, 321, 351, 410, 458, 462, 494, 526, 563, 606, 629, 644, 711, 739, 766, 784, 828, 859, 862, 870, 927, 958, 987, 1004, 1010, 1019, 1020, 1050, 1057, 1092, 1097, 1141, 1172, 1183, 1198, 1211, 1235, 1248, 1252, 1290, 1322, 1337, 1364, 1374, 1397, 1414, 1473, 1477, 1486, 1488, 1493, 1505, 1534, 1546, 1633, 1654, 1733, 1779, 3031, 3042, 3050, 3051, 3058, 3090, 3114, 3121, 3165, 3169, 3170, 3185, 3194, 3207, 3621
Zero-point energy: 6.797 eV
Entropy at 298.15 K (vibrations below 60 cm^-1 counted as 60): 531.9 J/(mol K)
Rotational constants (GHz): 1.819, 0.190, 0.177

30
CC(=O)CNC(=O)CCc1ccccc1
N 0.083 0.142 -2.126
H 0.870 -0.397 0.198
H 0.971 -1.369 6.102
H 1.467 1.084 2.627
H -1.194 -2.175 5.211
C -0.331 -0.084 2.677
H 2.299 0.267 4.801
H 1.443 1.269 -6.310
C -0.806 -0.104 -1.136
H -0.204 1.798 -5.870
C -0.605 -1.466 4.646
C 0.610 -1.014 5.147
H -2.019 -1.355 3.034
C -0.358 0.474 -3.448
H 1.078 0.106 -1.975
C 1.356 -0.095 4.415
H -0.533 1.419 1.170
H 0.095 0.112 -6.257
C -1.070 -1.003 3.420
C 0.530 0.997 -5.791
O 1.964 0.627 -3.922
C -0.217 -0.479 0.205
C -0.811 0.375 1.328
C 0.886 0.364 3.190
H -0.985 -0.318 -3.867
H -0.978 1.375 -3.447
H -1.896 0.315 1.266
H -0.465 -1.527 0.385
C 0.833 0.698 -4.350
O -2.011 -0.035 -1.324

CC(=O)CNC(=O)CNC(C)=O, C7H12N2O3

Harmonic vibrations (cm^-1): 40, 55, 64, 80, 93, 111, 116, 140, 230, 253, 298, 340, 367, 413, 451, 468, 500, 578, 609, 645, 666, 740, 783, 820, 841, 868, 953, 984, 999, 1034, 1063, 1101, 1115, 1156, 1204, 1249, 1290, 1306, 1323, 1376, 1383, 1401, 1404, 1450, 1474, 1475, 1482, 1486, 1495, 1555, 1583, 1726, 1754, 1785, 3044, 3056, 3063, 3092, 3113, 3118, 3136, 3162, 3164, 3165, 3503, 3642
Zero-point energy: 5.358 eV
Entropy at 298.15 K (vibrations below 60 cm^-1 counted as 60): 485.9 J/(mol K)
Rotational constants (GHz): 1.303, 0.712, 0.563

24
CC(=O)CNC(=O)CNC(C)=O
O 2.484 0.144 -0.017
H -0.345 -3.886 -0.564
H 1.673 -1.090 -2.060
C 1.139 2.063 0.523
H -0.240 1.031 -1.249
H 0.126 -3.431 -2.227
C -1.208 1.623 1.040
H 0.060 -0.847 -2.722
O -0.485 -1.455 0.188
H 2.013 2.393 1.075
C -2.171 1.032 2.030
H 0.339 1.236 2.295
H -2.282 -0.025 1.787
N 0.646 0.541 -1.293
O -1.555 1.977 -0.080
N 0.080 1.727 1.458
C 0.089 -1.810 -0.816
H 1.344 -3.506 -0.962
H -1.824 1.123 3.057
C 0.302 -3.255 -1.166
C 1.515 0.832 -0.287
H -3.135 1.518 1.919
C 0.654 -0.798 -1.808
H 0.779 2.863 -0.120

CC(=O)CNC(=O)COC(C)=O, C7H11NO4

Harmonic vibrations (cm^-1): 20, 38, 39, 56, 61, 63, 96, 157, 169, 194, 235, 275, 345, 401, 461, 518, 540, 598, 603, 626, 648, 686, 840, 864, 943, 953, 999, 1028, 1030, 1073, 1092, 1098, 1174, 1213, 1254, 1258, 1268, 1275, 1373, 1393, 1412, 1417, 1473, 1481, 1486, 1488, 1490, 1495, 1564, 1743, 1781, 1812, 3032, 3049, 3060, 3067, 3086, 3120, 3138, 3142, 3169, 3184, 3617
Zero-point energy: 4.976 eV
Entropy at 298.15 K (vibrations below 60 cm^-1 counted as 60): 507.4 J/(mol K)
Rotational constants (GHz): 1.583, 0.432, 0.343

23
CC(=O)CNC(=O)COC(C)=O
H 0.491 -2.406 4.308
C 1.027 -0.784 3.054
C -1.332 -0.128 -2.357
H -0.924 1.903 -1.838
H -2.247 1.075 -3.878
O 1.363 2.439 -0.332
C 0.415 -2.136 3.261
O 0.791 -0.334 1.800
H -2.631 -0.666 -3.958
O -1.620 -1.086 -1.675
C -0.398 0.944 -1.842
H -0.624 -2.131 2.941
C 0.929 1.396 0.126
H 0.947 -2.866 2.653
C -1.858 0.066 -3.751
H 1.022 1.683 2.235
H -1.040 -0.058 -4.462
H 2.440 0.902 1.541
C 1.354 0.946 1.506
H 0.435 1.063 -2.539
N 0.065 0.600 -0.530
O 1.657 -0.160 3.863
H -0.263 -0.262 -0.124

CC(=O)CNC(=O)COC(F)(F)F, C6H8F3NO3

Harmonic vibrations (cm^-1): 9, 22, 37, 55, 59, 93, 130, 159, 182, 212, 275, 353, 402, 438, 461, 494, 545, 600, 624, 632, 647, 655, 714, 843, 865, 910, 953, 1024, 1038, 1093, 1106, 1171, 1201, 1213, 1255, 1262, 1273, 1283, 1314, 1387, 1407, 1418, 1473, 1486, 1494, 1500, 1569, 1747, 1783, 3035, 3050, 3065, 3083, 3120, 3143, 3170, 3605
Zero-point energy: 4.100 eV
Entropy at 298.15 K (vibrations below 60 cm^-1 counted as 60): 500.6 J/(mol K)
Rotational constants (GHz): 1.407, 0.347, 0.294

21
CC(=O)CNC(=O)COC(F)(F)F
H -1.925 -2.071 -1.130
F -2.831 -3.023 1.667
C -1.224 -1.971 -0.303
F -3.927 -1.797 0.290
H 3.545 2.447 -0.049
C 1.409 0.718 -0.626
H -0.293 0.306 0.538
C -2.978 -1.768 1.231
O 0.645 2.246 1.022
H 2.345 0.170 -0.486
H 1.351 0.949 -1.693
C 2.585 2.947 -0.178
F -3.404 -1.023 2.231
H 2.512 3.243 -1.225
C 1.466 2.007 0.165
H -0.912 -2.958 0.031
H 2.536 3.824 0.458
O 0.651 -1.709 -1.712
N 0.280 -0.061 -0.206
C -0.005 -1.228 -0.804
O -1.828 -1.249 0.778

CC(=O)CNC(=O)C[N+](=O)[O-], C5H8N2O4

Harmonic vibrations (cm^-1): 31, 44, 50, 66, 86, 95, 173, 211, 276, 326, 429, 450, 461, 549, 583, 606, 679, 698, 791, 847, 864, 948, 963, 1008, 1021, 1091, 1165, 1204, 1223, 1254, 1268, 1330, 1384, 1405, 1414, 1462, 1473, 1487, 1493, 1559, 1615, 1747, 1784, 3037, 3049, 3068, 3110, 3121, 3169, 3205, 3562
Zero-point energy: 3.902 eV
Entropy at 298.15 K (vibrations below 60 cm^-1 counted as 60): 460.2 J/(mol K)
Rotational constants (GHz): 1.949, 0.598, 0.483

19
CC(=O)CNC(=O)C[N+](=O)[O-]
H -0.396 4.086 0.768
C 0.480 0.733 0.748
C -0.135 2.032 0.274
H 0.280 3.098 2.094
N 0.050 -0.344 -0.100
H 1.290 3.537 0.724
N -1.313 -2.496 -1.373
O -0.896 2.050 -0.666
C 0.087 -2.666 -0.893
H -0.576 -0.120 -0.860
C 0.547 -1.578 0.074
O -2.145 -3.294 -0.983
H 0.191 0.558 1.787
O 1.364 -1.870 0.928
C 0.274 3.270 1.019
O -1.533 -1.554 -2.125
H 1.569 0.824 0.748
H 0.145 -3.620 -0.386
H 0.718 -2.648 -1.778